Reaction enthalpies from bond strengths (calculated, isolated molecules, 298.15 K, bond dissociation enthalpies in kJ/mol, from a machine-learned potential, ±2 kJ/mol):

CC(=O)C1CC(Cl)C(=O)O1 + ammonia, N -> NC(=O)C1CC(Cl)C(=O)O1 + methane, C: ΔH -55.5 kJ/mol
  broken: C-C in CC(=O)C1CC(Cl)C(=O)O1 366.5, N-H in ammonia, N 448.6
  formed: C-N in NC(=O)C1CC(Cl)C(=O)O1 432.6, C-H in methane, C 438.0

CC(=O)C1CC(Cl)OC1=O + hydrogen chloride, Cl -> chloromethane, CCl + O=CC1CC(Cl)OC1=O: ΔH 67.0 kJ/mol
  broken: C-C in CC(=O)C1CC(Cl)OC1=O 372.1, Cl-H in hydrogen chloride, Cl 431.1
  formed: C-Cl in chloromethane, CCl 349.7, C-H in O=CC1CC(Cl)OC1=O 386.5

CC(=O)C1CC(N(C)C)C(=O)O1 + ammonia, N -> acetamide, CC(N)=O + CN(C)C1CCOC1=O: ΔH -30.9 kJ/mol
  broken: C-C in CC(=O)C1CC(N(C)C)C(=O)O1 336.8, N-H in ammonia, N 448.6
  formed: C-N in acetamide, CC(N)=O 410.2, C-H in CN(C)C1CCOC1=O 406.1